Electron affinities of radicals, calculated (gas phase, 298.15 K, machine-learned potential, ±0.6 kcal/mol)

| radical | anion | electron affinity (kcal/mol) |
| --- | --- | --- |
| COC(=O)[C](N)C(=O)NCc1ccccc1 | COC(=O)[C-](N)C(=O)NCc1ccccc1 | 40.3 |
| COC(=O)C([NH])C(=O)NCc1ccccc1 | COC(=O)C([NH-])C(=O)NCc1ccccc1 | 45.4 |
| COC(=O)c1cccc([N]CO)c1 | COC(=O)c1cccc([N-]CO)c1 | 49.8 |
| COC(=O)c1cccc(NC[O])c1 | COC(=O)c1cccc(NC[O-])c1 | 59.9 |
| CSc1ccc([O])nn1 | CSc1ccc([O-])nn1 | 67.2 |
| [S]c1ccnc(-c2ccccc2)n1 | [S-]c1ccnc(-c2ccccc2)n1 | 73.5 |
| COC(=O)C(N)C(=O)[N]Cc1ccccc1 | COC(=O)C(N)C(=O)[N-]Cc1ccccc1 | 76.3 |